Bonds broken and formed, computed (gas phase, 298.15 K, bond dissociation enthalpies in kJ/mol, from a machine-learned potential, ±2 kJ/mol)

C=CNC(=O)Nc1ccc(F)cc1 + ammonia, N → C=CNN + O=CNc1ccc(F)cc1: ΔH 168 kJ/mol
  broken: N-C in C=CNC(=O)Nc1ccc(F)cc1 338, N-H in ammonia, N 449
  formed: N-N in C=CNN 225, C-H in O=CNc1ccc(F)cc1 394